## Calculated isomers (isolated molecules, 298.15 K)

### C11H15BrO (±0.02 eV)

| isomer | relative enthalpy (eV) |
| --- | --- |
| OCCC[C@H](Br)Cc1ccccc1 | 0.000 |
| CC(C)(C)c1cccc(OCBr)c1 | 0.191 |

### C10H11N3 (±0.01 eV)

| isomer | relative enthalpy (eV) |
| --- | --- |
| C/N=C(\CC#N)c1ccc(N)cc1 | 0.000 |
| C/N=C(/CC#N)c1ccc(N)cc1 | 0.007 |

### C12H20FNO6S4 (±0.015 eV)

| isomer | relative enthalpy (eV) |
| --- | --- |
| COC(=O)[C@H]1CC[C@H](S(=O)(=O)[C@H]2CCSCS2)C[C@@]1(F)S(N)(=O)=O | 0.000 |
| COC(=O)[C@H]1CC[C@H](S(=O)(=O)[C@@H]2CCSCS2)C[C@]1(F)S(N)(=O)=O | 0.091 |
| COC(=O)[C@H]1CC[C@@H](S(=O)(=O)[C@H]2CCSCS2)C[C@]1(F)S(N)(=O)=O | 0.238 |

### C8H12N2O (±0.009 eV)

| isomer | relative enthalpy (eV) |
| --- | --- |
| CC(C)(C)/C=N/C(=O)CC#N | 0.000 |
| CC(C)(C)/C=N\C(=O)CC#N | 0.087 |

### C5H6F3N (±0.008 eV)

| isomer | relative enthalpy (eV) |
| --- | --- |
| C/C=C/C=N/C(F)(F)F | 0.000 |
| C/C=C\C=N\C(F)(F)F | 0.089 |
| C/C=C/C=N\C(F)(F)F | 0.100 |
| C/C=C\C=N/C(F)(F)F | 0.208 |

### C9H11NO2Si (±0.01 eV)

| isomer | relative enthalpy (eV) |
| --- | --- |
| O=C(/C=C(\O)[SiH3])Cc1ccncc1 | 0.000 |
| O=C(/C=C(/O)[SiH3])Cc1ccncc1 | 0.168 |

### C10H11BrO2 (±0.02 eV)

| isomer | relative enthalpy (eV) |
| --- | --- |
| Cc1ccc([C@H](CBr)C(=O)O)cc1 | 0.000 |
| O=C(O)[C@H](Br)CCc1ccccc1 | 0.133 |
| COC(=O)c1cc(C)cc(Br)c1C | 0.438 |
| COC(=O)C[C@H](Br)c1ccccc1 | 0.492 |
| CCc1ccc(Br)c(C(=O)OC)c1 | 0.646 |
| COc1ccc([C@H](Br)CC=O)cc1 | 1.451 |
| C=Cc1c(O)c(Br)cc(C)c1CO | 1.456 |
| COc1ccc(/C=C/[C@H](O)Br)cc1 | 1.710 |

### C10H11NO (±0.01 eV)

| isomer | relative enthalpy (eV) |
| --- | --- |
| CC(=O)/C=C/Cc1ccncc1 | 0.000 |
| CC(=O)/C=C\Cc1ccncc1 | 0.058 |